Bonds broken and formed, computed (isolated molecules, 298.15 K, bond dissociation enthalpies in kcal/mol, machine-learned potential, ±0.5 kcal/mol)

O=C(O)CC=CF + OO -> O + O=C(O)CC(O)=CF; broken H-C in O=C(O)CC=CF 113.1, O-O in OO 50.1; formed H-O in O 118.6, C-O in O=C(O)CC(O)=CF 110.5; ΔH 163.2 - 229.1 = -65.9 kcal/mol

O=CC=CC(F)F + F -> FC(F)F + C=CC=O; broken C-C in O=CC=CC(F)F 104.1, F-H in F 136.3; formed C-F in FC(F)F 127.5, C-H in C=CC=O 111.9; ΔH 240.4 - 239.4 = 1.0 kcal/mol